# Enthalpies of isomers, computed (gas phase, 298.15 K)

## C3H8O2Si (±0.7 kJ/mol)

isomer: relative enthalpy (kJ/mol)
- OC(O)/C=C/[SiH3]: 0
- OC(O)/C=C\[SiH3]: 4

## C9H14O (±0.8 kJ/mol)

- C1C[C@H]2C[C@@H]3CCO[C@]23C1: 0
- C1C[C@H]2C[C@H]3CCO[C@@]23C1: 89
- C1C[C@H]2C[C@H]3CCO[C@]23C1: 118
- C1C[C@H]2C[C@@H]3CCO[C@@]23C1: 359

## C7H11NO4 (±2 kJ/mol)

- NC(=O)CC(=O)C(=O)CCCO: 0
- CC(=O)NCC(=O)C(=O)CCO: 22

## C14H20N2 (±1.1 kJ/mol)

- C(=N\c1ccccc1)/[C@H]1CCCCCNC1: 0
- C(=N/c1ccccc1)/[C@H]1CCCCCNC1: 16

## C13H13F (±1 kJ/mol)

- F[C@@H]1C=C[C@@H](Cc2ccccc2)C=C1: 0
- F[C@@H]1C=C[C@H](Cc2ccccc2)C=C1: 1

## C10H12O (±0.9 kJ/mol)

- C#C[C@H]1CCC(=O)[C@H](C=C)C1: 0
- C#C[C@H]1CCC(=O)[C@@H](C=C)C1: 2

## C6H5NO4 (±2 kJ/mol)

- N#C[C@H]1C[C@H](C(=O)O)C(=O)O1: 0
- O=CN(C(=O)O)c1ccco1: 30
- CC(=O)Oc1nc(C=O)co1: 85
- O=C(O)c1cc([C@H]2CO2)on1: 251
- C#C[C@H]1C[C@H]([N+](=O)[O-])OC1=O: 438
- C#C/C(O)=C/C(=O)C[N+](=O)[O-]: 489

## C4H5F3N2OS (±2 kJ/mol)

- N#C[C@](N)(CS)OC(F)(F)F: 0
- FC(F)(F)NC(=S)N[C@H]1CO1: 61